Geometry (computed, isolated molecules, Å, at the energy minimum)

17
C7H9Cl
H 1.321 -0.521 -1.377
H 2.362 0.568 0.680
Cl -4.016 -2.485 2.007
C 2.033 1.113 -0.198
H 3.314 2.745 0.169
C 2.558 2.307 -0.465
H -2.555 -0.195 1.166
H 0.776 1.068 -1.909
H 2.243 2.876 -1.331
H -0.343 -1.833 -0.301
C 0.969 0.452 -1.027
H -2.122 -3.217 0.778
C -2.568 -2.287 1.095
C -0.833 -0.929 0.045
H -0.788 1.164 0.106
C -0.298 0.263 -0.250
C -2.053 -1.088 0.813

Structure: C=CC/C=C/C=C/Cl

17
C7H9Cl
H -0.266 -1.702 -1.853
H 2.541 0.344 2.906
H 1.034 -0.813 -1.115
H 0.094 0.327 -3.207
C -0.349 -0.511 1.197
C -0.040 -0.781 -1.308
H 1.725 -0.032 0.691
C 1.515 0.068 2.727
H -1.225 2.252 -2.590
C -0.820 -0.776 -0.033
Cl 0.583 -0.058 4.175
C -0.337 0.385 -2.214
C -1.062 1.452 -1.883
H -1.505 1.553 -0.901
H -1.034 -0.556 2.033
C 1.022 -0.153 1.504
H -1.877 -0.999 -0.128

Structure: C=CC/C=C\C=C/Cl

18
C7H10O
H -1.239 -2.965 0.425
H 0.218 -1.877 2.230
C -1.042 -1.902 0.463
C 0.292 2.365 -1.007
H 0.328 3.437 -0.881
C -1.950 -1.108 -0.118
H 2.142 -0.231 -0.934
C 1.065 -0.581 0.850
H -0.478 1.961 -1.650
O -1.956 0.245 -0.125
C 1.163 1.570 -0.386
H 0.399 -0.272 -1.168
H -2.805 -1.510 -0.641
H 1.849 -0.342 1.560
H -1.203 0.571 0.382
H 1.916 2.012 0.259
C 1.186 0.072 -0.498
C 0.116 -1.445 1.240

Structure: C=CC/C=C\C=C/O

21
C8H12O
C -2.332 -1.260 0.705
C 2.187 -0.273 -1.042
H 2.282 -1.360 -0.975
C -4.058 0.283 1.062
H -4.031 0.655 0.036
C 0.800 0.121 -0.630
O -3.600 -1.054 1.122
C -0.121 -0.734 -0.164
H -3.450 0.930 1.696
H 3.201 0.130 0.874
H -2.070 -2.307 0.780
H -1.724 0.696 0.177
H 0.132 -1.787 -0.088
C 3.228 0.381 -0.181
H 4.856 1.702 0.039
C -1.458 -0.350 0.250
H 2.365 0.008 -2.083
H -5.080 0.271 1.422
H 0.556 1.176 -0.701
H 4.181 1.523 -1.672
C 4.136 1.248 -0.626

Structure: C=CC/C=C/C=C/OC

21
C8H12O
H 4.665 -0.874 -1.332
H 1.569 1.249 1.252
H 3.608 0.322 0.372
H -4.693 1.053 1.175
C -4.307 1.436 0.239
H 3.864 -2.385 -1.809
C -0.960 0.417 0.709
H 4.325 -2.127 -0.112
C 3.959 -1.646 -1.020
C 1.495 0.418 0.564
H -2.834 -0.450 1.261
H 0.141 -0.919 -0.473
C 0.181 -0.085 0.217
C 2.643 -0.078 0.083
H -2.223 -0.946 -0.315
O 2.669 -1.097 -0.815
H -4.878 2.209 -0.255
H -0.920 1.258 1.395
C -3.174 0.966 -0.280
H -2.806 1.372 -1.217
C -2.326 -0.094 0.361

Structure: C=CC/C=C/C=C\OC

21
C8H12O
H 1.171 0.038 0.167
C 3.423 -0.181 1.260
C -2.198 1.550 -0.447
C -1.232 0.659 -1.174
H -0.655 -2.479 0.248
H -2.056 1.632 0.625
H 3.465 0.022 0.188
H -0.216 1.028 -1.031
H -2.283 -1.254 -0.932
H -3.882 2.818 -0.458
H 1.469 -2.811 1.285
H -3.375 2.127 -2.095
H 2.768 0.549 1.740
O 2.970 -1.499 1.505
C 1.733 -1.789 1.050
C -0.417 -1.457 -0.026
H -1.444 0.709 -2.245
C 0.889 -0.979 0.391
H 4.419 -0.117 1.685
C -1.344 -0.764 -0.707
C -3.205 2.199 -1.029

Structure: C=CC/C=C\C=C\OC